Calculated electron affinities of radicals (isolated molecules, 298.15 K, ±2 kJ/mol):

radical: anion | electron affinity (kJ/mol)
CC(C)(C)C1CCC([NH])CC1: CC(C)(C)C1CCC([NH-])CC1 | 83
[CH2]C(=O)OC(C)CN(C)C: [CH2-]C(=O)OC(C)CN(C)C | 176
CN(C)c1cc(C[O])n[nH]1: CN(C)c1cc(C[O-])n[nH]1 | 181
[CH2]C(=O)C1C(=O)OCC1C1CCC1: [CH2-]C(=O)C1C(=O)OCC1C1CCC1 | 225
[CH2]S(=O)CC(=NC)NC(C)=O: [CH2-]S(=O)CC(=NC)NC(C)=O | 226
CN(C)C1=CC(CO)=N[N]1: CN(C)c1cc(CO)n[n-]1 | 229
[CH2]C(=O)NC(CS(C)=O)=NC: [CH2-]C(=O)NC(CS(C)=O)=NC | 231
C#C[CH]C(=O)OCC(F)(F)F: C#C[CH-]C(=O)OCC(F)(F)F | 236
CN=C([CH]S(C)=O)NC(C)=O: CN=C([CH-]S(C)=O)NC(C)=O | 239
CCc1cccnc1[O]: CCc1cccnc1[O-] | 258
CC(=O)[C]1C(=O)OCC1C1CCC1: CC(=O)[C-]1C(=O)OCC1C1CCC1 | 275
CC(C)(C)CNS(=O)(=O)c1cccc([O])c1: CC(C)(C)CNS(=O)(=O)c1cccc([O-])c1 | 285
OB(O)C1=N[N]C=N1: OB(O)c1nc[n-]n1 | 303
CN=C(CS(C)=O)[N]C(C)=O: CN=C(CS(C)=O)[N-]C(C)=O | 304
[O]B(O)c1nc[nH]n1: [O-]B(O)c1nc[nH]n1 | 308
CC(C)(C)C[N]S(=O)(=O)c1cccc(O)c1: CC(C)(C)C[N-]S(=O)(=O)c1cccc(O)c1 | 310
[C]#CCC(=O)OCC(F)(F)F: [C-]#CCC(=O)OCC(F)(F)F | 331